A relaxed molecule, calculated positions (Å). Atoms in no particular order

| atom | x (Å) | y (Å) | z (Å) |
| --- | --- | --- | --- |
| O1 | -1.802 | 0.003 | 2.332 |
| F2 | 1.356 | -1.381 | 2.983 |
| H3 | 0.416 | -1.246 | -1.889 |
| H4 | -1.337 | -1.119 | -1.516 |
| H5 | -0.800 | -1.462 | -3.184 |
| H6 | 0.231 | 2.493 | -1.224 |
| C7 | 0.179 | 0.161 | 1.029 |
| H8 | 1.882 | 1.036 | -2.119 |
| C9 | -0.562 | -0.945 | -2.258 |
| H10 | -0.510 | -1.964 | 3.473 |
| H11 | 0.057 | -0.451 | 4.210 |
| H12 | -1.409 | 1.265 | 0.232 |
| O13 | 0.604 | 0.956 | -3.652 |
| H14 | 1.206 | -0.159 | 0.948 |
| C15 | 0.319 | 1.406 | -1.116 |
| O16 | 1.634 | 0.978 | -1.178 |
| C17 | -0.624 | -0.259 | 2.199 |
| C18 | -0.381 | 0.944 | 0.101 |
| C19 | 0.055 | -1.050 | 3.300 |
| S20 | -0.514 | 0.798 | -2.674 |

SMILES: C[S@](=O)[C@H](O)/C=C/C(=O)CF